Geometry (computed, isolated molecules, Å, at the energy minimum)

c1cnc(OC[C@H]2CCC[C@@H]3CCCC[C@@H]32)cn1, C15H22N2O

Rotational constants (GHz): 0.642, 0.324, 0.276

40
C15H22N2O
H -3.2449 0.3417 0.4180
C -1.0427 -0.5149 2.2353
H -1.6204 0.2123 -2.1521
H -0.6380 -2.0826 3.6647
H -0.8924 -3.1902 1.4658
H 0.7893 -1.2349 3.0911
H 0.5354 0.5423 1.2743
C -2.2221 -0.2443 -1.3647
C 0.6712 -2.0873 0.4648
H -1.2162 -2.1517 -1.5311
H -1.6861 1.8005 1.3763
C -2.5457 0.7914 -0.2919
H 0.8153 -2.8453 -0.3086
H 0.4272 -0.4721 -0.8945
H 1.1894 1.3199 -3.6648
H 1.6640 -1.7023 0.7194
H 4.0610 1.6448 0.1884
N 2.1173 1.8405 -0.4870
O 0.0294 1.9813 -1.4918
C 1.3479 1.7475 -1.5506
H -3.1483 -0.5921 -1.8256
C 1.8560 1.3837 -2.8152
C 3.4198 1.5697 -0.6794
C 3.9253 1.2087 -1.9093
C 0.0578 -2.7101 1.7141
N 3.1339 1.1145 -2.9935
C -0.1646 -0.9381 -0.1027
C -1.3155 1.2824 0.4824
H -3.0612 1.6490 -0.7308
C -1.4584 -1.4163 -0.7601
H 0.7126 -3.4939 2.0982
H -2.0956 -1.9256 -0.0319
H -2.0412 -0.9025 2.0139
C -0.1761 -1.6452 2.7782
H 0.2356 2.7781 0.4038
H -1.1717 0.2579 2.9971
C -0.4336 0.1224 0.9816
H 4.9742 0.9887 -2.0434
H -1.2381 3.1874 -0.5015
C -0.5502 2.3847 -0.2367

c1cnc(OCC2CCCCC2)nc1, C11H16N2O

Rotational constants (GHz): 2.360, 0.277, 0.257

30
C11H16N2O
H -0.2949 -1.7030 0.4745
H -2.6759 -2.5667 1.0558
H -1.8139 -2.6906 -1.3774
H -0.2469 -0.8218 -1.8231
C 0.2944 0.3313 0.6208
C -3.4342 -1.4892 -0.6392
H -2.4909 -1.6093 -2.5813
H -3.9199 -1.3988 1.4670
H -4.1961 -2.2359 -0.8677
C 4.5918 1.4164 -0.6457
C 3.4449 2.7201 0.9411
H -1.4999 0.3444 -1.4242
H -0.0774 1.3325 0.3938
C 4.5997 2.5121 0.2121
N 3.5492 0.6057 -0.7720
H 0.5549 0.3029 1.6795
C -1.9603 -0.5450 1.1666
O 1.4671 0.0726 -0.1610
C -2.2120 -1.6827 -1.5292
C -0.7342 -0.7199 0.2723
C 2.4926 0.9098 -0.0113
N 2.3760 1.9238 0.8416
C -1.1276 -0.6624 -1.2015
H -2.3589 0.4658 1.0272
H -1.6710 -0.6295 2.2166
H 5.4561 3.1610 0.3006
C -3.0469 -1.5617 0.8336
H -3.8761 -0.5097 -0.8462
H 5.4541 1.1803 -1.2562
H 3.3564 3.5476 1.6331

c1cnc(OC[C@H]2CCc3c(ccc4[nH]ccc34)CSC2)nn1, C17H18N4OS

Rotational constants (GHz): 0.341, 0.262, 0.196

41
C17H18N4OS
N 1.5619 0.4182 -1.9988
C -0.1888 -0.6092 2.2547
S 0.5392 3.0952 1.6962
C 2.9900 0.4158 0.2659
H -2.5985 2.7507 0.0401
H 3.8061 0.2111 0.9573
H 1.9367 -0.9407 2.5041
C -1.0321 2.2778 2.1251
H 3.2187 1.3096 -0.3142
H -0.2009 0.0258 3.1392
H -0.7556 -3.0367 0.5159
C 0.4022 -0.9436 -3.5362
H -0.5085 -1.6008 2.5798
H -3.3949 1.2344 -1.7347
C -2.3790 -0.4719 -0.8569
H 1.6986 1.4502 3.0033
H 2.7092 2.3012 1.8549
C 1.7548 1.7806 1.9647
H 1.2877 -1.5227 0.9812
C -1.5724 -0.9551 0.1932
O 2.9778 -0.7349 -0.5955
C -1.5150 1.2523 1.1355
H -1.7377 3.1074 2.1675
H -3.2049 -1.4874 -2.5226
H -0.9473 1.8790 3.1339
C 0.6779 0.2964 -2.9777
C -2.3273 1.7033 0.0712
H 0.9244 0.8284 0.2431
C -2.0050 -2.6522 -1.2210
C -1.3440 -2.3483 -0.0654
N -2.6329 -1.5248 -1.7014
C -1.1404 -0.0868 1.2146
N 1.0368 -2.0405 -3.1268
H -0.3171 -1.0747 -4.3302
N 1.9114 -1.9432 -2.1403
C 2.1144 -0.7300 -1.6098
C -2.7722 0.8646 -0.9313
H 0.1909 1.2000 -3.3206
C 1.2388 -0.7006 1.6964
H -2.0712 -3.5843 -1.7536
C 1.6684 0.5863 0.9993

c1cnc(OC[C@H]2N[C@H]3CNCC[C@@H]23)cn1, C11H16N4O

Rotational constants (GHz): 1.481, 0.231, 0.224

32
C11H16N4O
H 1.3308 2.1007 -0.0856
C 0.1975 -0.8278 1.0465
H -0.3223 0.9392 -3.5556
N 1.5380 0.0804 -3.1721
H 1.6876 -0.0020 -4.1675
C -3.2799 -2.0235 2.6180
C 1.2674 1.0841 -0.4736
N 2.3403 -0.7991 -0.3025
O -0.6486 0.1078 1.7235
C 1.3917 -0.0476 0.5747
C -2.6435 0.5432 2.8707
C 0.0898 0.9455 -1.4440
H 3.1734 1.4007 -2.8482
H 0.4996 -1.6213 1.7308
H -0.6801 1.6759 -1.1956
H 1.7804 -1.3680 -0.9363
H -0.3518 -1.2905 0.2267
H 1.9444 0.3137 1.4439
C 2.7905 0.4243 -2.5138
C 0.5273 1.0954 -2.8921
C -1.7982 -0.3755 2.2181
C -4.1150 -1.1351 3.2598
H -5.0565 -1.4545 3.6817
C 2.5898 0.4906 -1.0209
H -3.5442 -3.0671 2.5181
H -0.3668 -0.0407 -1.3605
H -2.3524 1.5815 2.9539
H 3.4536 0.9701 -0.5577
H 0.9110 2.1122 -3.0703
N -2.1029 -1.6483 2.0860
N -3.7953 0.1660 3.3886
H 3.5440 -0.3303 -2.7447